**Calculated acidities (gas phase, 298.15 K, from a machine-learned potential, ±0.5 kcal/mol)**

COC(=O)CSCN

ion formed	atom	deprotonation enthalpy (kcal/mol)
COC(=O)[CH-]SCN	C	355.4

COC(=O)CSCO

ion formed	atom	deprotonation enthalpy (kcal/mol)
COC(=O)[CH-]SCO	C	350.9

COC(=O)CSCSC

ion formed	atom	deprotonation enthalpy (kcal/mol)
COC(=O)[CH-]SCSC	C	354.5

COCSCC#N

ion formed	atom	deprotonation enthalpy (kcal/mol)
COCS[CH-]C#N	C	355.5

COCSCC(=O)O

ion formed	atom	deprotonation enthalpy (kcal/mol)
COCSCC(=O)[O-]	O	337.3
COCS[CH-]C(=O)O	C	352.2

COCSCOC(C)=O

ion formed	atom	deprotonation enthalpy (kcal/mol)
[CH2-]C(=O)OCSCOC	C	363.9

CS(=O)(=O)CSCC#N

ion formed	atom	deprotonation enthalpy (kcal/mol)
CS(=O)(=O)CS[CH-]C#N	C	342.5
CS(=O)(=O)[CH-]SCC#N	C	342.5
[CH2-]S(=O)(=O)CSCC#N	C	354.4

CS(=O)(=O)CSCCN

ion formed	atom	deprotonation enthalpy (kcal/mol)
CS(=O)(=O)[CH-]SCCN	C	351.2
[CH2-]S(=O)(=O)CSCCN	C	361.9